# Calculated bonds broken and formed (isolated molecules, 298.15 K, bond dissociation enthalpies in kJ/mol, machine-learned potential, ±2 kJ/mol)

OB(O)C1CCCCN1 + chloromethane, CCl -> methane, C + OB(O)C1CCCC(Cl)N1
Broken: H-C in OB(O)C1CCCCN1 393.1, C-Cl in chloromethane, CCl 349.7
Formed: H-C in methane, C 438.0, C-Cl in OB(O)C1CCCC(Cl)N1 340.5
ΔH = 742.8 - 778.5 = -35.7 kJ/mol